# Bond dissociation enthalpy by substituent, calculated (isolated molecules, 298.15 K, ±0.5 kcal/mol)

substituent,molecule,product,bond dissociation enthalpy (kcal/mol)
nitro,O=C(CC(O)CCl)C[N+](=O)[O-],O=C(C[CH]CCl)C[N+](=O)[O-] + [OH],96.0
benzyl,O=C(CCc1ccccc1)CC(O)CCl,O=C(C[CH]CCl)CCc1ccccc1 + [OH],96.2
trifluoromethoxy,O=C(COC(F)(F)F)CC(O)CCl,O=C(C[CH]CCl)COC(F)(F)F + [OH],96.3
trifluoromethyl,O=C(CC(O)CCl)CC(F)(F)F,O=C(C[CH]CCl)CC(F)(F)F + [OH],96.6
2-furyl,O=C(Cc1ccco1)CC(O)CCl,O=C(C[CH]CCl)Cc1ccco1 + [OH],96.8
H,CC(=O)CC(O)CCl,CC(=O)C[CH]CCl + [OH],96.9
trimethylsilyl,C[Si](C)(C)CC(=O)CC(O)CCl,C[Si](C)(C)CC(=O)C[CH]CCl + [OH],97.1